Computed enthalpies of isomers (gas phase, 298.15 K)

**C12H16F3NOSi (±0.8 kcal/mol)**

isomer: enthalpy above the lowest of these (kcal/mol)
C[Si](C)(C)/C(Cc1ccc(C(F)(F)F)cc1)=N/O: 44.0
C[Si](C)(C)N1CCc2cccc(OC(F)(F)F)c21: 0.0

**C8H15Cl (±0.19 kcal/mol)**

CC(C)[C@H]1CC[C@@H](Cl)C1: 0.3
CC(C)[C@H]1CC[C@H](Cl)C1: 0.0

**C5H10FNOS (±0.4 kcal/mol)**

CS[C@H]1CN(F)CCO1: 64.4
CO/C(CCF)=N/CS: 27.2
OC[C@H]1CNCS[C@@H]1F: 20.6
CSCC(=O)N(C)CF: 7.3
CS[C@H](F)CNC(C)=O: 0.0